Reaction thermochemistry (calculated, gas phase, 298.15 K, from a machine-learned potential, ±3 kJ/mol):

| reaction | type | ΔH (kJ/mol) | Gibbs energy of reaction (kJ/mol) | log10 K |
| --- | --- | --- | --- | --- |
| NC(=O)CC(O)CS → N#CCC(O)CS + water (O) | reverse of the addition of water to the C≡N bond | 81 | 33 | -5.9 |
| N#CCC(=O)CS + hydrogen ([H][H]) → N#CCC(O)CS | reverse of the loss of hydrogen from the alcohol | -80 | -42 | 7.3 |
| CC=NC(=O)CC(O)CO → CC=NC(=O)CC1CO1 + water (O) | reverse of the opening of the epoxide with water | 102 | 53 | -9.3 |
| CC=NC(=O)CC1OC1Cl + hydrogen chloride (Cl) → CC=NC(=O)CC1CO1 + chlorine (ClCl) | reverse of the chlorination of a saturated carbon | 130 | 127 | -22.2 |
| N#CCCC1(Cl)CCC1 + hydrogen chloride (Cl) → N#CCCC1CCC1 + chlorine (ClCl) | reverse of the chlorination of a saturated carbon | 138 | 134 | -23.5 |
| hydrogen cyanide (C#N) + CCCC1CCC1 → N#CCCC1CCC1 + methane (C) | reverse of the exchange of groups with methane | -45 | -43 | 7.5 |
| CC(=O)OC1(Cl)COC(CO)C1 + hydrogen chloride (Cl) → CC(=O)OC1COC(CO)C1 + chlorine (ClCl) | reverse of the chlorination of a saturated carbon | 115 | 113 | -19.8 |
| C=C1CC(OC(C)=O)CO1 + water (O) → CC(=O)OC1COC(CO)C1 | reverse of the loss of water | -26 | 25 | -4.4 |